**Conformers (computed, gas phase, atoms numbered as in the SMILES, hydrogens last, ±0.4 kJ/mol)**

Cc1cccc2nc(O[C@@H](O)[C@@H]3CCC[C@@H]([Si](C)(C)C)C3)cnc12

conformer  shape                                                                                                                                                                              relative energy (kJ/mol)
1          N7-C8-O9-C10 -6°; C8-O9-C10-O11 69°; O9-C10-O11-H32 -70°; O9-C10-C12-C13 -179°; C15-C16-Si17-C18 -171°; C10 on C12 axial; Si17 on C16 equatorial; hydrogen bond O11-H···N7 2.16 Å  0.0
2          N7-C8-O9-C10 -5°; C8-O9-C10-O11 65°; O9-C10-O11-H32 -69°; O9-C10-C12-C13 -63°; C15-C16-Si17-C18 -55°; C10 on C12 axial; Si17 on C16 equatorial; hydrogen bond O11-H···N7 2.08 Å    7.5
3          N7-C8-O9-C10 -6°; C8-O9-C10-O11 68°; O9-C10-O11-H32 -70°; O9-C10-C12-C13 63°; C15-C16-Si17-C18 180°; C10 on C12 axial; Si17 on C16 equatorial; hydrogen bond O11-H···N7 2.13 Å     8.0
4          N7-C8-O9-C10 10°; C8-O9-C10-O11 -61°; O9-C10-O11-H32 66°; O9-C10-C12-C13 163°; C15-C16-Si17-C18 -55°; C10 on C12 axial; Si17 on C16 equatorial; hydrogen bond O11-H···N7 2.08 Å    11.4

Cc1cccc2nc(O[C@@H](O)[C@H]3CCC[C@@H]([Si](C)(C)C)C3)cnc12

conformer  shape                                                                                                                                                                                  relative energy (kJ/mol)
1          N7-C8-O9-C10 -5°; C8-O9-C10-O11 66°; O9-C10-O11-H32 -70°; O9-C10-C12-C13 172°; C15-C16-Si17-C18 -170°; C10 on C12 equatorial; Si17 on C16 equatorial; hydrogen bond O11-H···N7 2.11 Å  0.0
2          N7-C8-O9-C10 -6°; C8-O9-C10-O11 67°; O9-C10-O11-H32 -70°; O9-C10-C12-C13 -63°; C15-C16-Si17-C18 -59°; C10 on C12 equatorial; Si17 on C16 equatorial; hydrogen bond O11-H···N7 2.12 Å   0.4
3          N7-C8-O9-C10 9°; C8-O9-C10-O11 80°; O9-C10-O11-H32 66°; O9-C10-C12-C13 61°; C15-C16-Si17-C18 -56°; C10 on C12 equatorial; Si17 on C16 equatorial                                       16.8
4          N7-C8-O9-C10 3°; C8-O9-C10-O11 -44°; O9-C10-O11-H32 56°; O9-C10-C12-C13 171°; C15-C16-Si17-C18 65°; C10 on C12 equatorial; Si17 on C16 equatorial; hydrogen bond O11-H···N7 1.92 Å     17.8
5          N7-C8-O9-C10 0°; C8-O9-C10-O11 130°; O9-C10-O11-H32 -70°; O9-C10-C12-C13 59°; C15-C16-Si17-C18 66°; C10 on C12 equatorial; Si17 on C16 equatorial                                      18.7

Cc1ccccc1C#C[C@@H]1Cc2ncncc2S1

conformer  shape                    relative energy (kJ/mol)
1          differs in other angles  0.0
2          differs in other angles  0.1

Cc1ccccc1C(=O)NC(F)(F)F

conformer  shape                                                       relative energy (kJ/mol)
1          C6-C7-C8-O9 141°; C7-C8-N10-C11 -177°; C8-N10-C11-F12 59°   0.0
2          C6-C7-C8-O9 -42°; C7-C8-N10-C11 -177°; C8-N10-C11-F12 179°  6.3
3          C6-C7-C8-O9 123°; C7-C8-N10-C11 -31°; C8-N10-C11-F12 87°    7.6